Calculated effects of one substituent (isolated molecules, 298.15 K, machine-learned potential, ±0.6 kcal/mol)

Bond dissociation enthalpy:

substituent: molecule | product | bond dissociation enthalpy (kcal/mol)
methoxycarbonyl: COC(=O)N1CCC(CO)CC1=O | COC(=O)N1CC[C](CO)CC1=O + [H] | 97.4
formyl: O=CN1CCC(CO)CC1=O | O=CN1CC[C](CO)CC1=O + [H] | 97.7
carboxy: O=C(O)N1CCC(CO)CC1=O | O=C(O)N1CC[C](CO)CC1=O + [H] | 97.8
amino: NN1CCC(CO)CC1=O | NN1CC[C](CO)CC1=O + [H] | 98.0
dimethylamino: CN(C)N1CCC(CO)CC1=O | CN(C)N1CC[C](CO)CC1=O + [H] | 98.2
vinyl: C=CN1CCC(CO)CC1=O | C=CN1CC[C](CO)CC1=O + [H] | 98.4
hydroxy: O=C1CC(CO)CCN1O | O=C1C[C](CO)CCN1O + [H] | 98.6
trifluoromethyl: O=C1CC(CO)CCN1C(F)(F)F | O=C1C[C](CO)CCN1C(F)(F)F + [H] | 99.1

Deprotonation enthalpy:

substituent: molecule | product | deprotonation enthalpy (kcal/mol)
cyano: N#Cc1cc(C(F)(F)F)[nH]n1 | N#Cc1cc(C(F)(F)F)[n-]n1 | 320.9
chloro: FC(F)(F)c1cc(Cl)n[nH]1 | FC(F)(F)c1cc(Cl)n[n-]1 | 330.2
ethynyl: C#Cc1cc(C(F)(F)F)[nH]n1 | C#Cc1cc(C(F)(F)F)[n-]n1 | 331.3
acetamido: CC(=O)Nc1cc(C(F)(F)F)[nH]n1 | CC(=O)Nc1cc(C(F)(F)F)[n-]n1 | 332.8
mercapto: FC(F)(F)c1cc(S)n[nH]1 | FC(F)(F)c1cc(S)n[n-]1 | 333.1
methoxy: COc1cc(C(F)(F)F)[nH]n1 | COc1cc(C(F)(F)F)[n-]n1 | 338.9
isopropyl: CC(C)c1cc(C(F)(F)F)[nH]n1 | CC(C)c1cc(C(F)(F)F)[n-]n1 | 339.4
amino: Nc1cc(C(F)(F)F)[nH]n1 | Nc1cc(C(F)(F)F)[n-]n1 | 340.8

methylsulfonyl: CS(=O)(=O)CNS(=O)(=O)CC(=O)O | CS(=O)(=O)CNS(=O)(=O)[CH-]C(=O)O | 326.3
carboxy: O=C(O)CNS(=O)(=O)CC(=O)O | O=C(O)[CH-]S(=O)(=O)NCC(=O)O | 328.4
acetamido: CC(=O)NCNS(=O)(=O)CC(=O)O | CC(=O)NCNS(=O)(=O)[CH-]C(=O)O | 329.8
carbamoyl: NC(=O)CNS(=O)(=O)CC(=O)O | NC(=O)CNS(=O)(=O)[CH-]C(=O)O | 329.9
acetyl: CC(=O)CNS(=O)(=O)CC(=O)O | CC(=O)CNS(=O)(=O)[CH-]C(=O)O | 333.3
acetoxy: CC(=O)OCNS(=O)(=O)CC(=O)O | CC(=O)OCNS(=O)(=O)[CH-]C(=O)O | 335.8
cyclopropyl: O=C(O)CS(=O)(=O)NCC1CC1 | O=C(O)[CH-]S(=O)(=O)NCC1CC1 | 336.6
H: CNS(=O)(=O)CC(=O)O | CNS(=O)(=O)[CH-]C(=O)O | 336.9